Computed positions (Å), displacements from the relaxed shape (Å), forces (eV/Å, ±0.009) and work on the way back, half of force times distance (eV), a distorted molecule. Atoms in the order of the SMILES, hydrogens last

Fc1ccc(CC(=S)OCc2ccncc2)cc1

Positions:
F1 -3.028 -3.098 -1.117
C2 -2.749 -1.864 -0.449
C3 -2.127 -1.962 0.749
C4 -1.784 -0.808 1.452
C5 -1.919 0.513 0.764
C6 -1.496 1.772 1.525
C7 -0.023 1.811 1.343
S8 1.053 1.442 2.493
O9 0.252 2.051 0.010
C10 1.583 2.014 -0.381
C11 2.036 0.541 -0.564
C12 1.160 -0.420 -0.929
C13 1.617 -1.736 -1.093
N14 2.898 -2.065 -0.982
C15 3.754 -1.174 -0.589
C16 3.390 0.234 -0.378
C17 -2.602 0.509 -0.491
C18 -2.889 -0.800 -1.114
H19 -1.944 -2.910 1.258
H20 -1.331 -0.921 2.314
H21 -1.706 1.661 2.478
H22 -1.945 2.562 1.003
H23 2.343 2.576 0.378
H24 1.572 2.453 -1.415
H25 0.059 -0.206 -1.133
H26 1.066 -2.535 -1.422
H27 4.829 -1.498 -0.430
H28 4.101 0.885 -0.064
H29 -2.818 1.439 -1.023
H30 -3.347 -0.711 -2.112

Displacements:
F1 0.005 -0.050 -0.009
C2 -0.057 0.043 0.040
C3 -0.013 0.013 -0.017
C4 -0.023 -0.020 0.056
C5 0.065 0.070 -0.017
C6 0.013 0.059 0.076
C7 -0.009 0.000 0.057
S8 -0.015 -0.096 0.022
O9 -0.019 -0.041 -0.001
C10 -0.053 0.021 0.034
C11 -0.023 -0.018 0.010
C12 0.001 0.009 0.027
C13 -0.003 -0.005 0.015
N14 0.009 0.035 -0.060
C15 0.009 -0.034 -0.027
C16 0.008 0.047 -0.007
C17 -0.032 0.036 -0.009
C18 0.042 -0.096 0.015
H19 0.002 0.025 0.029
H20 -0.038 -0.102 -0.057
H21 0.039 -0.051 -0.031
H22 0.027 -0.018 0.026
H23 0.062 0.066 0.085
H24 -0.079 -0.055 -0.041
H25 -0.055 -0.004 -0.015
H26 0.134 -0.018 -0.030
H27 0.059 -0.047 -0.021
H28 -0.020 -0.025 -0.011
H29 -0.078 0.017 -0.053
H30 0.043 -0.011 -0.006

Forces:
F1 0.202 1.706 1.095
C2 0.624 -7.219 -0.066
C3 0.645 0.231 3.183
C4 -1.965 1.993 -6.490
C5 -1.806 -2.410 0.388
C6 1.370 -1.631 -4.947
C7 0.524 0.116 -1.261
S8 0.213 0.145 0.020
O9 -0.886 0.472 2.035
C10 2.520 -0.149 -0.346
C11 1.940 2.552 0.969
C12 -2.847 -1.888 -0.929
C13 1.277 2.248 0.049
N14 -0.002 -1.401 0.240
C15 1.655 3.227 0.733
C16 -2.002 -4.736 -1.161
C17 1.367 -1.740 1.132
C18 -1.672 8.375 -3.164
H19 -0.227 0.133 -0.497
H20 2.140 -0.120 4.225
H21 -1.239 -0.054 4.494
H22 -0.660 1.480 -0.199
H23 -1.977 -1.173 -1.838
H24 0.242 0.038 1.137
H25 1.661 -0.199 0.480
H26 -1.941 -1.428 -0.612
H27 -1.420 0.428 -0.277
H28 1.806 1.995 0.855
H29 0.147 -0.411 0.137
H30 0.308 -0.583 0.619

Work:
F1 0.047
C2 0.174
C3 0.030
C4 0.179
C5 0.146
C6 0.227
C7 0.038
S8 0.008
O9 0.002
C10 0.074
C11 0.040
C12 0.022
C13 0.007
N14 0.032
C15 0.057
C16 0.115
C17 0.058
C18 0.461
H19 0.006
H20 0.155
H21 0.092
H22 0.025
H23 0.178
H24 0.034
H25 0.049
H26 0.108
H27 0.049
H28 0.048
H29 0.013
H30 -0.008

Sum of the work: 2.469 eV. Energy above the relaxed shape: 2.466 eV